## Conformers, calculated (gas phase, atoms numbered as in the SMILES, hydrogens last, machine-learned potential, ±0.1 kcal/mol)

### O=CN(Cc1cccs1)CC1CCC1

conformer: shape | energy above the lowest (kcal/mol)
- 1: O1-C2-N3-C4 0°; C2-N3-C4-C5 -85°; N3-C4-C5-C6 -115°; C2-N3-C10-C11 110°; N3-C10-C11-C12 -61° | 0.00
- 2: O1-C2-N3-C4 1°; C2-N3-C4-C5 120°; N3-C4-C5-C6 116°; C2-N3-C10-C11 115°; N3-C10-C11-C12 -65° | 0.46
- 3: O1-C2-N3-C4 3°; C2-N3-C4-C5 107°; N3-C4-C5-C6 109°; C2-N3-C10-C11 113°; N3-C10-C11-C12 -172° | 0.61
- 4: O1-C2-N3-C4 -4°; C2-N3-C4-C5 -90°; N3-C4-C5-C6 78°; C2-N3-C10-C11 -114°; N3-C10-C11-C12 66° | 0.74
- 5: O1-C2-N3-C4 1°; C2-N3-C4-C5 121°; N3-C4-C5-C6 113°; C2-N3-C10-C11 116°; N3-C10-C11-C12 -168° | 0.83

### CCO[C@@]12CCC[C@@]1(OCC)[C@@](SC)(N(C)C)C[C@H](OC)C2

- 1: C1-C2-O3-C4 -162°; C2-O3-C4-C5 76°; C7-C8-O9-C10 23°; C8-O9-C10-C11 169°; C8-C12-S13-C14 168°; O3 on C4 axial; C5 on C4 equatorial; C7 on C8 equatorial; O9 on C8 axial; S13 on C12 equatorial; N15 on C12 axial; O20 on C19 equatorial | 0.00
- 2: C1-C2-O3-C4 -162°; C2-O3-C4-C5 76°; C7-C8-O9-C10 26°; C8-O9-C10-C11 167°; C8-C12-S13-C14 173°; O3 on C4 axial; C5 on C4 equatorial; C7 on C8 equatorial; O9 on C8 axial; S13 on C12 equatorial; N15 on C12 axial; O20 on C19 equatorial | 0.20
- 3: C1-C2-O3-C4 -168°; C2-O3-C4-C5 78°; C7-C8-O9-C10 28°; C8-O9-C10-C11 -173°; C8-C12-S13-C14 -89°; O3 on C4 axial; C5 on C4 equatorial; C7 on C8 equatorial; O9 on C8 axial; S13 on C12 equatorial; N15 on C12 axial; O20 on C19 equatorial | 0.31
- 4: C1-C2-O3-C4 163°; C2-O3-C4-C5 57°; C7-C8-O9-C10 24°; C8-O9-C10-C11 -174°; C8-C12-S13-C14 -89°; O3 on C4 axial; C5 on C4 equatorial; C7 on C8 equatorial; O9 on C8 axial; S13 on C12 equatorial; N15 on C12 axial; O20 on C19 equatorial | 2.35
- 5: C1-C2-O3-C4 -168°; C2-O3-C4-C5 83°; C7-C8-O9-C10 41°; C8-O9-C10-C11 -152°; C8-C12-S13-C14 -133°; O3 on C4 axial; C5 on C4 equatorial; C7 on C8 equatorial; O9 on C8 axial; S13 on C12 equatorial; N15 on C12 axial; O20 on C19 equatorial | 4.33

### CCO[C@@]12CCC[C@@]1(OCC)[C@](SC)(N(C)C)C[C@H](OC)C2

- 1: C1-C2-O3-C4 -170°; C2-O3-C4-C5 80°; C7-C8-O9-C10 17°; C8-O9-C10-C11 -178°; C8-C12-S13-C14 -164°; O3 on C4 axial; C5 on C4 equatorial; C7 on C8 equatorial; O9 on C8 axial; S13 on C12 axial; N15 on C12 equatorial; O20 on C19 equatorial | 0.00
- 2: C1-C2-O3-C4 -168°; C2-O3-C4-C5 82°; C7-C8-O9-C10 36°; C8-O9-C10-C11 164°; C8-C12-S13-C14 -174°; O3 on C4 axial; C5 on C4 equatorial; C7 on C8 equatorial; O9 on C8 axial; S13 on C12 axial; N15 on C12 equatorial; O20 on C19 equatorial | 1.68
- 3: C1-C2-O3-C4 -171°; C2-O3-C4-C5 79°; C7-C8-O9-C10 -28°; C8-O9-C10-C11 148°; C8-C12-S13-C14 -161°; O3 on C4 axial; C5 on C4 equatorial; C7 on C8 equatorial; O9 on C8 axial; S13 on C12 axial; N15 on C12 equatorial; O20 on C19 equatorial | 2.70
- 4: C1-C2-O3-C4 -168°; C2-O3-C4-C5 82°; C7-C8-O9-C10 11°; C8-O9-C10-C11 86°; C8-C12-S13-C14 -175°; O3 on C4 axial; C5 on C4 equatorial; C7 on C8 equatorial; O9 on C8 axial; S13 on C12 axial; N15 on C12 equatorial; O20 on C19 equatorial | 3.57
- 5: C1-C2-O3-C4 66°; C2-O3-C4-C5 43°; C7-C8-O9-C10 17°; C8-O9-C10-C11 -179°; C8-C12-S13-C14 -164°; O3 on C4 axial; C5 on C4 equatorial; C7 on C8 equatorial; O9 on C8 axial; S13 on C12 axial; N15 on C12 equatorial; O20 on C19 equatorial | 5.40

### CSCC(=O)OC[SiH3]

- 1: C1-S2-C3-C4 -69°; S2-C3-C4-O5 90°; C3-C4-O6-C7 172°; C4-O6-C7-Si8 -84° | 0.00
- 2: C1-S2-C3-C4 -71°; S2-C3-C4-O5 87°; C3-C4-O6-C7 176°; C4-O6-C7-Si8 -176° | 0.16
- 3: C1-S2-C3-C4 -71°; S2-C3-C4-O5 85°; C3-C4-O6-C7 176°; C4-O6-C7-Si8 88° | 0.56
- 4: C1-S2-C3-C4 -82°; S2-C3-C4-O5 -100°; C3-C4-O6-C7 -177°; C4-O6-C7-Si8 -178° | 0.91
- 5: C1-S2-C3-C4 68°; S2-C3-C4-O5 -10°; C3-C4-O6-C7 179°; C4-O6-C7-Si8 -179° | 1.31

### C[C@@]1(C(=O)O)C[C@@H](O)[C@@](C)(Cc2ccc3cnccc3c2)C1

- 1: C1-C2-C3-O4 124°; C2-C3-O5-H26 180°; C6-C7-O8-H30 -58°; C7-C9-C11-C12 -66°; C9-C11-C12-C13 82° | 0.00
- 2: C1-C2-C3-O4 120°; C2-C3-O5-H26 179°; C6-C7-O8-H30 -61°; C7-C9-C11-C12 180°; C9-C11-C12-C13 -82° | 0.95
- 3: C1-C2-C3-O4 126°; C2-C3-O5-H26 -179°; C6-C7-O8-H30 -61°; C7-C9-C11-C12 179°; C9-C11-C12-C13 93° | 1.01
- 4: C1-C2-C3-O4 -1°; C2-C3-O5-H26 179°; C6-C7-O8-H30 -57°; C7-C9-C11-C12 -67°; C9-C11-C12-C13 -95° | 1.37
- 5: C1-C2-C3-O4 2°; C2-C3-O5-H26 180°; C6-C7-O8-H30 -61°; C7-C9-C11-C12 -178°; C9-C11-C12-C13 92° | 2.42

### C[C@@]1(C(=O)O)C[C@@H](O)[C@](C)(Cc2ccc3cnccc3c2)C1

- 1: C1-C2-C3-O4 121°; C2-C3-O5-H26 -177°; C6-C7-O8-H30 -71°; C7-C9-C11-C12 -56°; C9-C11-C12-C13 90° | 0.00
- 2: C1-C2-C3-O4 -112°; C2-C3-O5-H26 -179°; C6-C7-O8-H30 178°; C7-C9-C11-C12 174°; C9-C11-C12-C13 86° | 0.06
- 3: C1-C2-C3-O4 -108°; C2-C3-O5-H26 -178°; C6-C7-O8-H30 -62°; C7-C9-C11-C12 175°; C9-C11-C12-C13 -91° | 0.32
- 4: C1-C2-C3-O4 128°; C2-C3-O5-H26 -179°; C6-C7-O8-H30 -175°; C7-C9-C11-C12 63°; C9-C11-C12-C13 85° | 0.35
- 5: C1-C2-C3-O4 -7°; C2-C3-O5-H26 178°; C6-C7-O8-H30 54°; C7-C9-C11-C12 -53°; C9-C11-C12-C13 85° | 0.82